## Geometry (calculated, gas phase, Å, at the energy minimum)

43
C17H25N
H 0.04 -2.67 -0.29
H 1.90 -0.87 2.94
H 1.26 0.37 -2.00
H 4.12 -0.97 1.82
C 3.68 -0.88 0.83
H 2.07 -1.79 -1.22
H -3.34 4.20 -1.25
C 3.83 0.55 0.31
C 3.18 0.70 -1.06
H -0.05 -2.23 2.20
H -0.73 0.17 0.47
C -2.55 2.34 -1.98
H -0.59 -0.67 2.79
H -1.90 0.35 -2.47
C -3.06 0.37 -0.67
N -2.06 -1.47 0.72
H -0.37 -1.39 -1.43
C -0.02 -1.16 1.99
H -2.50 -1.15 1.57
C 2.22 -1.34 0.87
C -2.45 0.97 -1.77
H -4.43 3.16 0.71
H 2.21 -2.41 1.08
H 4.24 -1.55 0.17
C -3.87 2.55 0.01
C 1.42 -0.66 1.98
C 1.55 -1.14 -0.50
C 0.09 -1.59 -0.46
C 1.71 0.29 -1.01
H -2.55 -1.60 -1.31
H -4.26 0.73 1.08
H 3.37 1.25 1.01
C -3.77 1.18 0.22
H 1.17 0.99 -0.37
H -3.91 -1.54 -0.20
C -0.71 -0.92 0.66
C -3.26 3.13 -1.09
H -2.07 2.79 -2.84
C -2.93 -1.11 -0.41
H 1.43 0.42 1.85
H 3.71 0.06 -1.78
H 4.89 0.82 0.26
H 3.28 1.73 -1.42

Structure: c1ccc(CN[C@H]2CC[C@@H]3CCCC[C@@H]3C2)cc1

32
C12H18N2
C 3.48 1.11 -0.60
C -3.19 -1.26 0.58
C -2.34 -0.65 -0.33
C 1.15 0.74 -0.04
H -3.07 -1.05 1.64
H -3.60 -2.02 -3.17
C 1.48 0.79 1.45
H 0.87 1.76 -0.36
H 3.28 2.13 -0.94
H 4.17 0.15 1.18
C -3.49 -1.80 -2.12
H 4.28 0.70 -1.21
C -4.34 -2.40 -1.19
C 3.89 1.15 0.86
H -1.82 -0.48 -2.40
N 0.04 -0.12 -0.40
H -4.84 -2.59 0.88
H 2.98 1.63 2.77
C -1.25 0.29 0.13
H 4.75 1.80 0.98
H 2.05 0.16 -1.73
H -1.46 1.30 -0.24
C -2.49 -0.94 -1.69
C -4.19 -2.13 0.16
N 2.31 0.25 -0.75
H 0.26 -1.06 -0.10
H 0.63 1.19 2.01
H 1.66 -0.23 1.79
H -5.11 -3.08 -1.52
H 2.50 2.68 1.45
H -1.28 0.34 1.22
C 2.72 1.64 1.71

Structure: c1ccc(CN[C@H]2CCCCN2)cc1